Electron affinities of radicals (computed, gas phase, 298.15 K, machine-learned potential, ±0.6 kcal/mol)

radical,anion,electron affinity (kcal/mol)
c1nc2c(s1)[N]CC2,c1nc2c(s1)[N-]CC2,31.9
[O]C(=O)CC(=S)OCC(F)(F)F,O=C([O-])CC(=S)OCC(F)(F)F,93.7
O=C(O)[CH]C(=S)OCC(F)(F)F,O=C(O)[CH-]C(=S)OCC(F)(F)F,76.3
[CH2]C(=O)Nc1ncnc(C(N)=O)n1,[CH2-]C(=O)Nc1ncnc(C(N)=O)n1,57.1
CC(=O)[N]c1ncnc(C(N)=O)n1,CC(=O)[N-]c1ncnc(C(N)=O)n1,89.6
CC(=O)Nc1ncnc(C([NH])=O)n1,CC(=O)Nc1ncnc(C([NH-])=O)n1,79.7
[C]#CCCSSC,[C-]#CCCSSC,72.5
O=C([N]c1cccc2ocnc12)NC1CCNCN1,O=C([N-]c1cccc2ocnc12)NC1CCNCN1,63.2
O=C([N]C1CCNCN1)Nc1cccc2ocnc12,O=C([N-]C1CCNCN1)Nc1cccc2ocnc12,70.2
O=C(Nc1cccc2ocnc12)NC1CC[N]CN1,O=C(Nc1cccc2ocnc12)NC1CC[N-]CN1,33.8
O=C(Nc1cccc2ocnc12)NC1CCNC[N]1,O=C(Nc1cccc2ocnc12)NC1CCNC[N-]1,37.6
[C]#CCc1ccc(C)cc1,[C-]#CCc1ccc(C)cc1,67.7